## Tautomers (computed, gas phase, 298.15 K, machine-learned potential, ±2 kJ/mol)

tautomer A	tautomer B	ΔH (A to B) (kJ/mol)	ΔG (A to B) (kJ/mol)	B at equilibrium (%)
CC(=O)Oc1cc(-c2ccccc2)on1	C=C(O)Oc1cc(-c2ccccc2)on1	95	99	<1
CC(=O)Oc1cc(C(C)=O)no1	C=C(O)Oc1cc(C(=C)O)no1	148	153	<1
CC(=O)Oc1cc(C(C)=O)no1	C=C(O)Oc1cc(C(C)=O)no1	110	111	<1
CC(=O)Oc1cc(C(C)=O)no1	C=C(O)c1cc(OC(C)=O)on1	38	42	<1